**Computed conformers (isolated molecules, atoms numbered as in the SMILES, hydrogens last, machine-learned potential, ±0.4 kJ/mol)**

**O=CCc1ccc(Cl)cc1**

| conformer | shape | relative energy (kJ/mol) |
| --- | --- | --- |
| 1 | O1-C2-C3-C4 -124°; C2-C3-C4-C5 -103° | 0.0 |
| 2 | O1-C2-C3-C4 0°; C2-C3-C4-C5 -89° | 2.6 |

**O=CCc1ccco1**

| conformer | shape | relative energy (kJ/mol) |
| --- | --- | --- |
| 1 | O1-C2-C3-C4 -138°; C2-C3-C4-C5 -112° | 0.0 |
| 2 | O1-C2-C3-C4 134°; C2-C3-C4-C5 -99° | 0.3 |
| 3 | O1-C2-C3-C4 0°; C2-C3-C4-C5 0° | 2.6 |

**C#CC(=S)CC(=O)OC**

| conformer | shape | relative energy (kJ/mol) |
| --- | --- | --- |
| 1 | C2-C3-C5-C6 -69°; C3-C5-C6-O7 -7°; C5-C6-O8-C9 178° | 0.0 |
| 2 | C2-C3-C5-C6 59°; C3-C5-C6-O7 -138°; C5-C6-O8-C9 179° | 0.1 |
| 3 | C2-C3-C5-C6 -60°; C3-C5-C6-O7 145°; C5-C6-O8-C9 -179° | 0.2 |
| 4 | C2-C3-C5-C6 -74°; C3-C5-C6-O7 1°; C5-C6-O8-C9 1° | 32.0 |

**C#CC(=S)CC=C**

| conformer | shape | relative energy (kJ/mol) |
| --- | --- | --- |
| 1 | C2-C3-C5-C6 -63°; C3-C5-C6-C7 -119° | 0.0 |
| 2 | C2-C3-C5-C6 80°; C3-C5-C6-C7 -114° | 0.4 |
| 3 | C2-C3-C5-C6 -74°; C3-C5-C6-C7 -10° | 3.0 |

**C#CC(=S)CCC#N**

| conformer | shape | relative energy (kJ/mol) |
| --- | --- | --- |
| 1 | C2-C3-C5-C6 -65°; C3-C5-C6-C7 178° | 0.0 |
| 2 | C2-C3-C5-C6 -57°; C3-C5-C6-C7 -62° | 1.3 |
| 3 | C2-C3-C5-C6 -91°; C3-C5-C6-C7 66° | 3.3 |

**C#CC(=S)CN(C)C**

| conformer | shape | relative energy (kJ/mol) |
| --- | --- | --- |
| 1 | C2-C3-C5-N6 -47°; C3-C5-N6-C7 -69° | 0.0 |
| 2 | C2-C3-C5-N6 -84°; C3-C5-N6-C7 -64° | 2.0 |
| 3 | C2-C3-C5-N6 -102°; C3-C5-N6-C7 -171° | 8.9 |